Computed bonds broken and formed (isolated molecules, 298.15 K, bond dissociation enthalpies in kcal/mol, machine-learned potential, ±0.7 kcal/mol)

O=C(c1cc[nH]c1)c1cccs1 + chlorine, ClCl -> O=C(c1cc[nH]c1)c1cc(Cl)cs1 + hydrogen chloride, Cl; broken C-H in O=C(c1cc[nH]c1)c1cccs1 115.3, Cl-Cl in chlorine, ClCl 57.8; formed C-Cl in O=C(c1cc[nH]c1)c1cc(Cl)cs1 97.8, H-Cl in hydrogen chloride, Cl 103.0; ΔH 173.1 - 200.8 = -27.7 kcal/mol

O=C(c1cccc2ccccc12)N(c1cc[nH]c1)C(F)F + hydrogen chloride, Cl -> FC(F)Cl + O=C(Nc1cc[nH]c1)c1cccc2ccccc12; broken C-N in O=C(c1cccc2ccccc12)N(c1cc[nH]c1)C(F)F 81.5, Cl-H in hydrogen chloride, Cl 103.0; formed C-Cl in FC(F)Cl 86.2, N-H in O=C(Nc1cc[nH]c1)c1cccc2ccccc12 91.8; ΔH 184.5 - 178.0 = 6.5 kcal/mol

O=C(c1ccccc1)C(CCO)c1noc(Br)n1 + bromine, BrBr -> O=C(c1ccccc1)C(Br)CCO + Brc1noc(Br)n1; broken C-C in O=C(c1ccccc1)C(CCO)c1noc(Br)n1 102.0, Br-Br in bromine, BrBr 46.0; formed C-Br in O=C(c1ccccc1)C(Br)CCO 60.4, C-Br in Brc1noc(Br)n1 83.8; ΔH 148.0 - 144.2 = 3.8 kcal/mol